**Bond lengths and angles, computed (gas phase, atoms numbered as in the SMILES, hydrogens last)**

C[C@@H]1S[C@@H](CCO)OCC[C@H]1C(F)(F)F:

{"bond": "C1-C2", "length_angstrom": 1.523}
{"bond": "C2-S3", "length_angstrom": 1.817}
{"bond": "S3-C4", "length_angstrom": 1.812}
{"bond": "C4-C5", "length_angstrom": 1.522}
{"bond": "C5-C6", "length_angstrom": 1.522}
{"bond": "C6-O7", "length_angstrom": 1.415}
{"bond": "C4-O8", "length_angstrom": 1.419}
{"bond": "O8-C9", "length_angstrom": 1.428}
{"bond": "C9-C10", "length_angstrom": 1.539}
{"bond": "C10-C11", "length_angstrom": 1.526}
{"bond": "C11-C12", "length_angstrom": 1.513}
{"bond": "C12-F13", "length_angstrom": 1.339}
{"bond": "C12-F14", "length_angstrom": 1.341}
{"bond": "C12-F15", "length_angstrom": 1.341}
{"bond": "C11-C2", "length_angstrom": 1.554}

{"angle": "C1-C2-S3", "value_degrees": 112.0}
{"angle": "C1-C2-C11", "value_degrees": 111.6}
{"angle": "S3-C2-C11", "value_degrees": 113.8}
{"angle": "C2-S3-C4", "value_degrees": 99.8}
{"angle": "S3-C4-C5", "value_degrees": 108.9}
{"angle": "S3-C4-O8", "value_degrees": 112.3}
{"angle": "C5-C4-O8", "value_degrees": 113.7}
{"angle": "C4-C5-C6", "value_degrees": 112.1}
{"angle": "C5-C6-O7", "value_degrees": 113.0}
{"angle": "C4-O8-C9", "value_degrees": 116.4}
{"angle": "O8-C9-C10", "value_degrees": 113.9}
{"angle": "C9-C10-C11", "value_degrees": 112.3}
{"angle": "C10-C11-C12", "value_degrees": 109.2}
{"angle": "C10-C11-C2", "value_degrees": 114.8}

CC(=O)Oc1ccnc(C(C)=O)n1:

{"bond": "C1-C2", "length_angstrom": 1.495}
{"bond": "C2=O3", "length_angstrom": 1.196}
{"bond": "C2-O4", "length_angstrom": 1.372}
{"bond": "O4-C5", "length_angstrom": 1.373}
{"bond": "C5:C6", "length_angstrom": 1.393}
{"bond": "C6:C7", "length_angstrom": 1.381}
{"bond": "C7:N8", "length_angstrom": 1.338}
{"bond": "N8:C9", "length_angstrom": 1.330}
{"bond": "C9-C10", "length_angstrom": 1.518}
{"bond": "C10-C11", "length_angstrom": 1.502}
{"bond": "C10=O12", "length_angstrom": 1.207}
{"bond": "C9:N13", "length_angstrom": 1.336}
{"bond": "N13:C5", "length_angstrom": 1.313}

{"angle": "C1-C2-O3", "value_degrees": 126.8}
{"angle": "C1-C2-O4", "value_degrees": 109.5}
{"angle": "O3-C2-O4", "value_degrees": 123.7}
{"angle": "C2-O4-C5", "value_degrees": 119.8}
{"angle": "O4-C5-C6", "value_degrees": 122.7}
{"angle": "O4-C5-N13", "value_degrees": 113.8}
{"angle": "C6-C5-N13", "value_degrees": 123.4}
{"angle": "C5-C6-C7", "value_degrees": 115.4}
{"angle": "C6-C7-N8", "value_degrees": 122.8}
{"angle": "C7-N8-C9", "value_degrees": 115.8}
{"angle": "N8-C9-C10", "value_degrees": 116.8}
{"angle": "N8-C9-N13", "value_degrees": 126.6}
{"angle": "C10-C9-N13", "value_degrees": 116.6}
{"angle": "C9-C10-C11", "value_degrees": 116.8}

O=C(O)N(c1ccccn1)[C@@H]1CC[C@@H](Cl)[C@@H](NO)C1:

{"bond": "O1=C2", "length_angstrom": 1.210}
{"bond": "C2-O3", "length_angstrom": 1.355}
{"bond": "C2-N4", "length_angstrom": 1.366}
{"bond": "N4-C5", "length_angstrom": 1.422}
{"bond": "C5:C6", "length_angstrom": 1.398}
{"bond": "C6:C7", "length_angstrom": 1.383}
{"bond": "C7:C8", "length_angstrom": 1.391}
{"bond": "C8:C9", "length_angstrom": 1.384}
{"bond": "C9:N10", "length_angstrom": 1.337}
{"bond": "N4-C11", "length_angstrom": 1.477}
{"bond": "C11-C12", "length_angstrom": 1.524}
{"bond": "C12-C13", "length_angstrom": 1.529}
{"bond": "C13-C14", "length_angstrom": 1.519}
{"bond": "C14-Cl15", "length_angstrom": 1.801}
{"bond": "C14-C16", "length_angstrom": 1.525}
{"bond": "C16-N17", "length_angstrom": 1.462}
{"bond": "N17-O18", "length_angstrom": 1.439}
{"bond": "C16-C19", "length_angstrom": 1.528}
{"bond": "N10:C5", "length_angstrom": 1.328}
{"bond": "C19-C11", "length_angstrom": 1.526}

{"angle": "O1-C2-O3", "value_degrees": 121.4}
{"angle": "O1-C2-N4", "value_degrees": 126.4}
{"angle": "O3-C2-N4", "value_degrees": 112.2}
{"angle": "C2-N4-C5", "value_degrees": 118.5}
{"angle": "C2-N4-C11", "value_degrees": 123.8}
{"angle": "C5-N4-C11", "value_degrees": 117.2}
{"angle": "N4-C5-C6", "value_degrees": 121.6}
{"angle": "N4-C5-N10", "value_degrees": 115.3}
{"angle": "C6-C5-N10", "value_degrees": 123.2}
{"angle": "C5-C6-C7", "value_degrees": 117.9}
{"angle": "C6-C7-C8", "value_degrees": 119.5}
{"angle": "C7-C8-C9", "value_degrees": 117.8}
{"angle": "C8-C9-N10", "value_degrees": 123.5}
{"angle": "C9-N10-C5", "value_degrees": 118.0}